# Electron affinities of radicals, computed (isolated molecules, 298.15 K, machine-learned potential, ±2 kJ/mol)

radical	anion	electron affinity (kJ/mol)
COc1cccc(NC(=O)[CH]C(C)(C)C)c1	COc1cccc(NC(=O)[CH-]C(C)(C)C)c1	179
COc1cccc(NC(=O)[CH]Br)c1	COc1cccc(NC(=O)[CH-]Br)c1	214
COc1cccc([N]C(=O)CC(C)(C)C)c1	COc1cccc([N-]C(=O)CC(C)(C)C)c1	279
COc1cccc([N]C(=O)CBr)c1	COc1cccc([N-]C(=O)CBr)c1	286